**Conformers, calculated (gas phase, atoms numbered as in the SMILES, hydrogens last, ±0.1 kcal/mol)**

C=CCC[C@@H](Cl)c1ccc(C#N)cc1:

| conformer | shape | ΔE (kcal/mol) |
| --- | --- | --- |
| 1 | C1-C2-C3-C4 123°; C2-C3-C4-C5 -62°; C3-C4-C5-Cl6 177°; C4-C5-C7-C8 -60° | 0.00 |
| 2 | C1-C2-C3-C4 -112°; C2-C3-C4-C5 64°; C3-C4-C5-Cl6 64°; C4-C5-C7-C8 110° | 0.19 |
| 3 | C1-C2-C3-C4 -117°; C2-C3-C4-C5 -177°; C3-C4-C5-Cl6 176°; C4-C5-C7-C8 116° | 0.92 |
| 4 | C1-C2-C3-C4 119°; C2-C3-C4-C5 179°; C3-C4-C5-Cl6 176°; C4-C5-C7-C8 -62° | 1.00 |
| 5 | C1-C2-C3-C4 118°; C2-C3-C4-C5 176°; C3-C4-C5-Cl6 63°; C4-C5-C7-C8 110° | 1.06 |

C=CCC[C@@H](Cl)c1ccc(Cl)cc1:

| conformer | shape | ΔE (kcal/mol) |
| --- | --- | --- |
| 1 | C1-C2-C3-C4 121°; C2-C3-C4-C5 -62°; C3-C4-C5-Cl6 177°; C4-C5-C7-C8 119° | 0.00 |
| 2 | C1-C2-C3-C4 -113°; C2-C3-C4-C5 63°; C3-C4-C5-Cl6 63°; C4-C5-C7-C8 112° | 0.23 |
| 3 | C1-C2-C3-C4 -117°; C2-C3-C4-C5 -177°; C3-C4-C5-Cl6 176°; C4-C5-C7-C8 117° | 0.85 |
| 4 | C1-C2-C3-C4 119°; C2-C3-C4-C5 179°; C3-C4-C5-Cl6 176°; C4-C5-C7-C8 118° | 0.92 |
| 5 | C1-C2-C3-C4 0°; C2-C3-C4-C5 -180°; C3-C4-C5-Cl6 176°; C4-C5-C7-C8 120° | 1.09 |

C=CCC[C@@H](Cl)c1ccc([N+](=O)[O-])cc1:

| conformer | shape | ΔE (kcal/mol) |
| --- | --- | --- |
| 1 | C1-C2-C3-C4 123°; C2-C3-C4-C5 -62°; C3-C4-C5-Cl6 176°; C4-C5-C7-C8 -62°; C9-C10-N11-O12 0° | 0.00 |
| 2 | C1-C2-C3-C4 -114°; C2-C3-C4-C5 63°; C3-C4-C5-Cl6 63°; C4-C5-C7-C8 107°; C9-C10-N11-O12 180° | 0.17 |
| 3 | C1-C2-C3-C4 -115°; C2-C3-C4-C5 -177°; C3-C4-C5-Cl6 176°; C4-C5-C7-C8 115°; C9-C10-N11-O12 1° | 0.94 |
| 4 | C1-C2-C3-C4 119°; C2-C3-C4-C5 180°; C3-C4-C5-Cl6 175°; C4-C5-C7-C8 116°; C9-C10-N11-O12 1° | 1.02 |
| 5 | C1-C2-C3-C4 118°; C2-C3-C4-C5 177°; C3-C4-C5-Cl6 63°; C4-C5-C7-C8 110°; C9-C10-N11-O12 -179° | 1.07 |